## Heats of reaction, calculated (isolated molecules, 298.15 K, ±0.03 eV)

reaction	type	reaction enthalpy (eV)	ΔG (eV)
NCc1cc(Cl)no1 + chlorine (ClCl) ⇌ NC(Cl)c1cc(Cl)no1 + hydrogen chloride (Cl)	chlorination of a saturated carbon	-1.344	-1.308
NCc1cc(Cl)no1 + methane (C) ⇌ methylamine (CN) + Cc1cc(Cl)no1	exchange of groups with methane	0.133	0.045
NCc1cc(Cl)no1 + chlorine (ClCl) ⇌ NCc1onc(Cl)c1Cl + hydrogen chloride (Cl)	chlorination of the aromatic ring	-1.056	-1.038
NCc1cc(Cl)no1 + nitric acid (O[N+](=O)[O-]) ⇌ NCc1onc(Cl)c1[N+](=O)[O-] + water (O)	nitration of the aromatic ring with nitric acid	-0.970	-0.890